Computed isomers of C11H14N2O (isolated molecules, 298.15 K, ±1 kJ/mol):

{"isomer": "C=C(CO/C=C\\CN)c1ccncc1", "delta_h_relative_to_the_lowest_isomer_listed_kj_per_mol": 0.0}
{"isomer": "C=C(CO/C=C/CN)c1ccncc1", "delta_h_relative_to_the_lowest_isomer_listed_kj_per_mol": 2.3}